Calculated conformers (gas phase, atoms numbered as in the SMILES, hydrogens last, ±0.4 kJ/mol)

C=CC[C@@H]1CC[C@H](CC#N)C1=O

conformer: shape | ΔE (kJ/mol)
1: C1-C2-C3-C4 118°; C2-C3-C4-C5 -68°; C6-C7-C8-C9 -53° | 0.00
2: C1-C2-C3-C4 -114°; C2-C3-C4-C5 54°; C6-C7-C8-C9 -53° | 0.72
3: C1-C2-C3-C4 116°; C2-C3-C4-C5 -70°; C6-C7-C8-C9 64° | 1.23
4: C1-C2-C3-C4 106°; C2-C3-C4-C5 53°; C6-C7-C8-C9 64° | 2.26
5: C1-C2-C3-C4 116°; C2-C3-C4-C5 -66°; C6-C7-C8-C9 -51° | 3.36

C1C[C@@H]2CON[C@H]2CS1

1: C4 on C3 equatorial; N6 on C7 equatorial | 0.00
2: C4 on C3 equatorial; N6 on C7 equatorial | 3.97
3: differs in other angles | 20.11